## Reaction enthalpies from bond strengths (calculated, isolated molecules, 298.15 K, bond dissociation enthalpies in kJ/mol, machine-learned potential, ±3 kJ/mol)

CC(=O)Oc1ccc2ccc(C(F)(F)F)cc2n1 + F → Fc1ccc2ccc(C(F)(F)F)cc2n1 + CC(=O)O
Broken: C-O in CC(=O)Oc1ccc2ccc(C(F)(F)F)cc2n1 410.6, F-H in F 570.3
Formed: C-F in Fc1ccc2ccc(C(F)(F)F)cc2n1 527.1, O-H in CC(=O)O 457.3
ΔH = 980.9 - 984.4 = -3.5 kJ/mol

O=Cc1ccc(S)o1 + [H][H] → Sc1ccco1 + C=O
Broken: C-C in O=Cc1ccc(S)o1 441.8, H-H in [H][H] 435.4
Formed: C-H in Sc1ccco1 499.7, C-H in C=O 368.5
ΔH = 877.2 - 868.2 = 9.0 kJ/mol

COc1ccc2ccc(C(=O)O)nc2c1 + ClCl → COc1cc2nc(C(=O)O)ccc2cc1Cl + Cl
Broken: C-H in COc1ccc2ccc(C(=O)O)nc2c1 480.1, Cl-Cl in ClCl 242.0
Formed: C-Cl in COc1cc2nc(C(=O)O)ccc2cc1Cl 403.1, H-Cl in Cl 431.1
ΔH = 722.1 - 834.2 = -112.1 kJ/mol